Computed geometry (gas phase, Å, at the energy minimum):

30
C12H15NO2
H 0.6866 -2.4179 0.3557
O -0.5038 -1.4996 4.5634
C 0.3781 -0.0375 -0.8132
C -0.3306 0.5774 1.5240
N 1.8137 1.1018 -4.6340
C -0.3157 -1.0619 3.2883
H 0.7446 2.0354 -0.5753
C 0.1283 -0.3581 0.5980
H 1.3092 1.8655 -5.0638
H -1.0768 -1.0858 6.4397
H -2.3475 0.1909 -4.0983
H -0.2799 0.2735 5.6190
H -0.1843 -0.7472 -4.7314
H 2.7140 1.4441 -4.3284
H -0.9077 0.9969 3.5396
C -0.2525 0.0722 -4.0272
H 1.6487 -0.2372 -3.0879
C -1.4306 0.5843 -3.6851
C 0.1263 -2.0180 2.3737
C 1.0717 0.5800 -3.5308
H 0.2930 -3.0283 2.7187
H 0.3169 -0.8637 -1.5087
H -0.5501 1.5874 1.2049
H -1.9556 -0.1623 5.2025
C -0.9811 -0.5542 5.4991
C 0.6709 1.1937 -1.2501
O 0.9215 1.5925 -2.5236
C 0.3402 -1.6664 1.0534
H -1.5015 1.4007 -2.9811
C -0.5462 0.2418 2.8589

Structure: C=C[C@@H](N)O/C=C/c1ccc(OC)cc1

30
C12H15NO2
C -0.5612 2.2186 -2.7803
H 3.3363 2.7538 -2.1480
H -1.8126 -2.7381 2.4529
H -0.5122 -0.3786 3.5356
H 3.3026 1.4928 -3.4050
H -2.1253 -0.6259 3.3781
O 1.6436 2.7381 -3.3485
H 3.5278 3.1961 -3.8583
C 0.8017 1.9945 -2.5807
H 2.2593 0.8558 -1.4732
C -2.0414 -1.0237 0.6536
H -3.1685 0.0556 -0.6656
N -1.2364 -1.0850 3.5183
H 0.6988 -3.2750 1.8268
H 0.5982 -0.3872 -0.1874
C 0.3133 -2.7683 2.7017
H -2.9298 -1.4637 1.0962
C -1.4905 1.5077 -2.0464
C -0.9745 -2.0342 2.4856
O -0.8600 -1.4558 1.1664
C -1.1045 0.5556 -1.0895
C -2.1521 -0.1495 -0.3553
H 1.8763 -3.3808 3.9600
H -2.5446 1.6893 -2.2123
C 0.9541 -2.8269 3.8660
H 0.5623 -2.3337 4.7435
C 1.2119 1.0530 -1.6421
C 0.2640 0.3428 -0.9073
C 3.0289 2.5228 -3.1695
H -0.8656 2.9499 -3.5152

Structure: C=C[C@@H](N)O/C=C\c1ccc(OC)cc1